Geometry (calculated, gas phase, Å, at the energy minimum)

31
C11H17F3
C -0.612 -1.719 0.263
C -1.300 0.578 -0.419
C -0.230 -3.105 -0.167
F -1.836 0.768 -2.707
H 0.104 -3.803 0.585
H 0.250 -3.208 -1.130
C -0.998 1.371 0.857
H -2.318 -3.112 0.607
C -1.678 -2.691 -0.153
C 1.416 0.624 0.840
H -1.665 2.230 0.922
H -0.543 -1.521 1.324
H 1.815 -0.967 -0.564
H 3.549 0.230 0.850
H -2.156 -2.520 -1.108
H 1.217 -0.073 1.661
H 3.098 1.779 0.136
F -0.326 2.116 -1.978
H -1.243 0.725 1.703
H 1.429 0.581 -1.298
C 1.162 -0.095 -0.483
H 0.609 2.288 1.947
H 3.061 1.573 1.887
C 2.865 1.075 0.937
C -0.289 -0.560 -0.652
F -2.386 2.412 -1.432
H -2.290 0.126 -0.319
H 0.700 2.547 0.215
C -1.450 1.471 -1.630
C 0.460 1.805 0.979
H -0.417 -0.926 -1.674
SMILES: C[C@H]1CC[C@@H](C(F)(F)F)[C@H](C2CC2)C1

31
C11H17F3
H -1.209 -0.637 3.175
C 0.490 1.015 -0.266
H -0.474 1.734 2.850
C 0.698 -2.243 -0.092
H -1.165 0.463 0.947
H 0.369 -1.026 3.993
H -1.443 -2.087 -1.715
C 0.405 2.134 -2.515
H 0.387 -0.592 -2.537
H -0.178 2.285 -3.424
C -0.496 -1.322 0.075
H -2.235 -0.709 -0.979
H 0.575 3.107 -2.055
H -1.137 -1.872 0.769
H 1.109 1.363 3.667
C -1.258 -1.124 -1.240
C 0.577 -0.031 2.015
C -0.152 -0.427 3.263
C 0.289 1.000 3.068
H 1.375 1.725 -2.802
H 1.606 -0.356 1.942
H 1.498 0.668 -0.507
H -1.277 1.624 -1.294
C -0.304 1.189 -1.557
F 1.168 -2.668 1.090
F 1.734 -1.685 -0.738
C -0.563 -0.168 -2.203
H 0.601 1.980 0.234
H -1.181 -0.041 -3.094
F 0.368 -3.346 -0.783
C -0.177 0.046 0.712
SMILES: C[C@H]1CC[C@@H](C(F)(F)F)[C@@H](C2CC2)C1

21
C10H8N2O
C -1.871 0.327 -1.169
H 0.895 -2.742 4.414
O 1.868 2.582 -3.178
H -2.924 0.093 -1.207
C 0.306 0.140 -0.097
C 0.700 2.266 -3.123
H -1.844 1.523 -2.944
H 1.862 -1.712 3.237
C 0.926 0.931 -1.049
C 0.909 -2.138 3.520
N 0.772 -0.500 1.028
H -1.146 -2.375 3.118
C 0.113 1.417 -2.070
H -0.013 2.612 -3.892
C -1.070 -0.169 -0.138
H 1.978 1.178 -1.035
C -0.206 -1.938 2.813
C -0.295 -1.145 1.599
C -1.261 1.119 -2.126
H 1.715 -0.498 1.368
N -1.414 -0.970 0.931
SMILES: C=Cc1nc2ccc(C=O)cc2[nH]1

20
C6H10FNO2
H -0.151 -2.627 -1.861
C -0.647 -0.607 -1.357
H -1.647 -2.032 -2.577
O 0.691 -1.442 0.469
H 0.240 4.175 1.823
C -1.051 -2.036 -1.665
C 1.479 1.000 1.143
F 2.755 0.859 0.644
C 1.320 2.384 1.676
C 0.301 3.188 1.390
H -1.528 -0.001 -1.144
C 0.270 -0.518 -0.172
H -0.487 2.878 0.720
H 2.110 2.693 2.347
O 0.575 0.783 0.097
H -1.283 -2.774 0.212
N -1.873 -2.569 -0.583
H -0.133 -0.144 -2.201
H -2.300 -3.440 -0.866
H 1.356 0.231 1.903
SMILES: C=C[C@H](F)OC(=O)CCN